Computed geometry (gas phase, Å, at the energy minimum):

45
C13H26N2O3Si
C -2.313 -1.290 -0.916
H -0.789 0.262 2.408
H -2.842 -2.130 -1.366
H 0.552 -0.725 1.902
H 1.133 4.108 -0.746
H -1.703 -1.840 2.490
C 1.708 -0.283 -2.733
H 1.254 2.625 -1.693
H 2.789 -0.248 -2.859
H 2.779 2.820 1.634
C -2.596 -1.322 0.599
N 1.392 -0.209 -1.314
H 1.345 -1.191 -3.219
H 2.404 1.178 2.133
H 0.159 4.074 2.124
C -0.047 -0.096 -1.022
H 3.037 1.489 0.509
O 2.158 -3.032 -1.609
N 2.001 -2.496 -0.524
H -3.916 -2.359 2.034
H -2.750 -0.386 -1.349
H 3.254 -0.845 -0.723
C 2.205 -0.967 -0.459
H -0.388 -2.238 -0.825
H 1.272 0.584 -3.230
H 2.035 -0.734 0.584
C -0.842 -1.378 -1.314
Si 0.631 2.134 0.657
C -3.647 -2.350 0.961
C -0.349 0.540 0.347
H -0.309 2.579 2.924
H -1.363 0.945 0.224
C -0.429 -0.367 1.589
H -0.331 3.309 -1.310
H -0.391 0.645 -1.751
C 0.674 3.134 -0.922
H -0.785 -1.581 -2.385
H -0.831 -2.452 1.114
O 1.677 -3.069 0.507
H -1.340 3.267 1.669
H -3.029 -0.368 0.927
O -4.171 -3.124 0.200
C 2.374 1.867 1.287
C -0.302 3.098 1.964
C -1.369 -1.579 1.482

Structure: CN(C[N+](=O)[O-])[C@H]1CC[C@@H](C=O)CC[C@H]1[Si](C)(C)C

29
C10H16O2Si
C 1.030 0.800 0.369
C 1.772 -0.849 1.932
H -3.025 -1.471 0.453
H -3.575 -3.191 -1.265
H 1.889 -0.958 3.006
C -1.159 -0.424 0.445
O 2.212 0.685 -0.385
O 1.265 0.461 1.723
H -0.460 2.273 0.840
H 2.735 -0.980 1.440
C 0.546 2.249 0.418
H 2.837 1.327 -0.032
Si 1.658 3.353 1.456
H 3.079 3.016 1.195
C -2.136 -1.232 -0.117
H 1.458 4.762 1.059
C -3.059 -2.602 -2.022
C -1.987 -1.749 -1.405
H 1.398 3.224 2.898
C 0.158 -0.625 -1.548
H -3.805 -1.986 -2.525
C -0.000 -0.113 -0.266
H -2.641 -3.284 -2.760
H 0.475 2.621 -0.604
H 1.055 -0.397 -2.104
H -0.686 -1.829 -3.105
H -1.283 -0.042 1.450
C -0.827 -1.434 -2.107
H 1.077 -1.604 1.562

Structure: CO[C@](O)(C[SiH3])c1ccc(C)cc1

26
C11H14S
C 0.338 -0.772 0.413
H 2.593 -2.885 -0.601
H -0.466 -1.458 -2.144
C 0.195 1.657 0.989
H -1.268 -2.887 -1.459
H 0.838 -4.214 -1.820
C 0.085 -0.544 1.736
C 0.497 -2.074 -0.286
C 0.003 0.839 2.065
H -3.269 3.463 0.119
H -1.278 4.782 0.475
H -0.196 1.217 3.057
C 0.901 -3.164 -2.099
C -2.334 2.983 0.372
H 0.404 3.542 1.918
S 0.475 0.728 -0.434
H 0.337 -2.872 0.442
C -1.232 3.702 0.570
H 0.863 3.540 0.237
H -0.035 -1.346 2.450
H 2.157 -1.457 -1.562
H -2.329 1.905 0.457
H 1.135 -3.090 -3.158
C 1.778 -2.372 -1.107
C 0.121 3.150 0.938
C -0.315 -2.373 -1.572

Structure: C=CCc1ccc(C2CCC2)s1

28
C9H13N3O3
C -0.749 0.832 -1.428
H -0.887 1.472 2.500
C -0.308 -0.368 -0.865
C -0.939 -0.904 0.390
C -0.463 -0.193 1.656
N 1.538 1.174 -4.349
H -0.706 -1.964 0.491
H 1.385 0.203 0.934
H 0.159 -0.442 4.494
O -0.964 1.137 1.596
H 1.287 0.270 2.550
H -0.479 2.268 -3.018
H -2.134 -0.874 2.788
N -0.693 -0.095 4.078
H 1.099 -1.977 -1.036
C -0.151 1.344 -2.571
H -0.702 -1.906 2.931
H 2.180 -1.069 -3.090
C 1.363 -0.553 -2.612
O 1.101 2.219 -4.808
O 2.473 0.544 -4.823
H -1.557 1.372 -0.955
N 0.980 -0.257 1.741
C 0.898 0.639 -3.142
H -2.022 -0.792 0.340
C -1.050 -0.873 2.891
C 0.749 -1.049 -1.469
H -1.409 -0.160 4.785

Structure: NC[C@](N)(O)Cc1ccc([N+](=O)[O-])cc1

27
C11H14O2
H -0.813 -3.404 -3.147
H 2.081 -1.212 -0.231
C -1.304 -3.363 -2.171
C 0.263 2.745 2.993
H 1.364 2.820 -0.214
C -0.979 1.208 1.615
C -0.738 1.791 2.856
C 1.009 -1.155 -0.413
C 0.774 2.533 0.648
C -0.230 1.574 0.500
H 1.799 3.857 1.985
H -1.332 1.501 3.711
H 1.101 -2.424 -2.146
H -1.759 0.465 1.510
H -1.138 -4.312 -1.653
H -0.609 1.681 -1.620
H 0.799 -3.294 -0.626
C 1.020 3.115 1.885
H -1.333 0.277 -0.802
C 0.732 0.086 -1.241
H 0.486 -1.115 0.542
H 0.452 3.199 3.956
C -0.460 0.931 -0.845
O 1.436 0.369 -2.185
C 0.571 -2.381 -1.188
O -0.821 -2.280 -1.408
H -2.370 -3.213 -2.311

Structure: COCCC(=O)Cc1ccccc1

14
C2H6BrNO3S
N -0.185 0.130 1.181
H 0.509 0.812 1.450
H -2.178 -0.302 0.921
Br -1.969 1.926 -0.191
H -1.811 0.996 2.101
O 1.740 0.767 -1.220
H -0.174 0.329 -1.724
O 1.657 -1.397 0.665
C 0.730 -0.178 -1.399
S 0.384 -1.009 0.147
H 2.527 0.300 -0.924
C -1.541 0.540 1.158
O -0.676 -1.936 -0.070
H 0.987 -0.979 -2.097

Structure: O=S(=O)(CO)NCBr